## Geometry, calculated (gas phase, Å, at the energy minimum)

30
C10H17F3
C -0.3425 -0.1106 -0.9850
H -0.7445 -1.2809 0.7871
H 1.8062 -0.4457 -0.8780
H -0.3800 -0.3040 -2.0630
C -0.7477 -1.4268 -0.2968
H -2.2360 -1.9300 -1.7876
H 1.2247 -2.3696 -0.2071
H -0.1247 -3.4950 -0.2054
C 0.2391 1.9039 1.1290
C -1.1906 1.5079 0.7738
H -1.5246 0.7080 1.4392
C 2.6288 1.1601 1.1341
F 2.7664 1.5159 2.4197
H -2.3966 -2.8265 -0.2785
H -2.3181 0.7994 -0.9309
C 1.2097 0.7673 0.8106
C 0.2330 -2.5517 -0.6175
C 1.0851 0.3369 -0.6509
H -1.8570 2.3535 0.9465
F 3.0551 2.1954 0.3964
H 0.9984 -0.0823 1.4651
H 0.3123 2.1780 2.1810
H 0.3327 -2.6764 -1.6978
H -2.9156 -1.1497 -0.3587
C -1.2897 1.0552 -0.6797
H 1.3364 1.1922 -1.2829
H -1.0134 1.8954 -1.3237
C -2.1571 -1.8509 -0.7011
H 0.5253 2.7811 0.5430
F 3.4851 0.1502 0.9192

Structure: CC(C)[C@H]1CCC[C@H](C(F)(F)F)C1